## Conformers of C#CCc1cccc(NC(C)=O)c1 (computed, isolated molecules, atoms numbered as in the SMILES, hydrogens last, ±0.1 kcal/mol)

conformer: shape, energy above the lowest (kcal/mol)
1: C2-C3-C4-C5 4°; C7-C8-N9-C10 179°; C8-N9-C10-C11 -178°, 0.00
2: C2-C3-C4-C5 92°; C7-C8-N9-C10 -1°; C8-N9-C10-C11 -177°, 0.86
3: C2-C3-C4-C5 -167°; C7-C8-N9-C10 138°; C8-N9-C10-C11 1°, 2.23
4: C2-C3-C4-C5 96°; C7-C8-N9-C10 133°; C8-N9-C10-C11 2°, 3.26